# Vibrations, calculated (isolated molecules, harmonic)

## CP(C)[C@@]12CC[C@](S)(S(=O)(=O)c3cnncn3)N[C@H]1SCOC2, C12H19N4O3PS3

Vibrational wavenumbers, cm⁻¹: 26, 36, 50, 59, 73, 95, 117, 132, 157, 162, 175, 187, 222, 227, 235, 244, 247, 251, 267, 273, 287, 293, 302, 309, 328, 345, 358, 373, 388, 417, 433, 450, 473, 501, 519, 539, 545, 573, 646, 651, 676, 693, 717, 724, 751, 784, 795, 803, 812, 836, 874, 890, 914, 926, 930, 937, 943, 969, 973, 986, 997, 1000, 1006, 1048, 1064, 1093, 1112, 1126, 1140, 1146, 1158, 1175, 1202, 1228, 1244, 1264, 1273, 1298, 1309, 1317, 1319, 1332, 1338, 1341, 1360, 1369, 1373, 1387, 1404, 1463, 1463, 1468, 1476, 1478, 1481, 1483, 1500, 1508, 1516, 1543, 1584, 2694, 2963, 2990, 3007, 3023, 3037, 3046, 3060, 3092, 3098, 3106, 3109, 3119, 3126, 3140, 3160, 3216, 3226, 3509
Zero-point energy: 201.6 kcal/mol
Entropy at 298.15 K (vibrations below 60 cm^-1 counted as 60): 660.1 J/(mol K)
Rotational constants (GHz): 0.385, 0.139, 0.124

## CP(C)[C@@]12CC[C@H]1CCCN(C(=O)C/C=C/C1CCCC1)C2, C19H32NOP

Vibrational wavenumbers, cm⁻¹: 20, 31, 40, 54, 67, 81, 88, 93, 118, 135, 146, 178, 185, 212, 225, 236, 242, 254, 271, 275, 287, 306, 311, 346, 352, 375, 386, 398, 418, 451, 467, 478, 524, 573, 605, 617, 647, 659, 694, 719, 724, 759, 776, 803, 816, 831, 833, 841, 863, 872, 882, 895, 906, 910, 923, 938, 945, 957, 958, 965, 972, 974, 995, 1002, 1016, 1030, 1054, 1066, 1077, 1098, 1104, 1113, 1129, 1132, 1140, 1151, 1186, 1206, 1213, 1215, 1221, 1232, 1245, 1261, 1266, 1271, 1273, 1281, 1296, 1300, 1303, 1317, 1322, 1325, 1328, 1330, 1335, 1339, 1347, 1348, 1352, 1381, 1389, 1400, 1406, 1416, 1466, 1467, 1470, 1476, 1480, 1488, 1489, 1490, 1493, 1496, 1497, 1500, 1501, 1503, 1512, 1524, 1697, 1720, 3012, 3014, 3018, 3024, 3028, 3030, 3030, 3036, 3041, 3047, 3054, 3062, 3063, 3063, 3069, 3073, 3088, 3093, 3100, 3102, 3103, 3106, 3112, 3112, 3114, 3116, 3127, 3129, 3131, 3137, 3138, 3143
Zero-point energy: 302.9 kcal/mol
Entropy at 298.15 K (vibrations below 60 cm^-1 counted as 60): 664.1 J/(mol K)
Rotational constants (GHz): 0.354, 0.171, 0.137

## CP(C)[C@@]12CC[C@H]1CCCN(C(=O)C/C=C\C1CCCC1)C2, C19H32NOP

Vibrational wavenumbers, cm⁻¹: 18, 24, 30, 38, 61, 72, 84, 106, 111, 140, 144, 166, 189, 215, 224, 230, 242, 247, 270, 278, 292, 302, 331, 362, 371, 386, 396, 409, 453, 472, 486, 502, 520, 584, 606, 624, 637, 657, 693, 718, 723, 727, 774, 784, 809, 825, 831, 831, 858, 871, 880, 894, 906, 909, 924, 940, 943, 952, 964, 965, 972, 979, 986, 1003, 1013, 1016, 1034, 1063, 1069, 1092, 1104, 1111, 1116, 1130, 1141, 1164, 1186, 1204, 1211, 1214, 1224, 1237, 1243, 1260, 1264, 1267, 1272, 1281, 1296, 1299, 1302, 1313, 1317, 1322, 1330, 1332, 1336, 1338, 1344, 1351, 1372, 1383, 1390, 1406, 1416, 1443, 1465, 1466, 1471, 1475, 1476, 1480, 1488, 1489, 1493, 1497, 1499, 1500, 1501, 1508, 1513, 1524, 1697, 1712, 3004, 3017, 3021, 3023, 3028, 3029, 3031, 3036, 3039, 3041, 3051, 3062, 3062, 3065, 3066, 3081, 3088, 3092, 3094, 3099, 3102, 3111, 3112, 3114, 3117, 3123, 3124, 3128, 3130, 3142, 3157, 3178
Zero-point energy: 303.0 kcal/mol
Entropy at 298.15 K (vibrations below 60 cm^-1 counted as 60): 662.7 J/(mol K)
Rotational constants (GHz): 0.334, 0.203, 0.150

## CP(C)[C@@]12CC[C@@H]1CCNC2, C9H18NP

Vibrational wavenumbers, cm⁻¹: 60, 113, 144, 180, 189, 208, 218, 244, 257, 291, 336, 375, 384, 438, 486, 515, 634, 659, 693, 727, 784, 799, 825, 831, 873, 885, 894, 909, 928, 956, 963, 966, 990, 1041, 1047, 1096, 1102, 1163, 1177, 1184, 1225, 1230, 1251, 1263, 1270, 1310, 1318, 1329, 1348, 1354, 1380, 1389, 1401, 1466, 1468, 1476, 1478, 1482, 1484, 1492, 1495, 1502, 1513, 3014, 3021, 3027, 3028, 3029, 3052, 3055, 3060, 3066, 3069, 3090, 3105, 3113, 3113, 3126, 3127, 3128, 3496
Zero-point energy: 163.3 kcal/mol
Entropy at 298.15 K (vibrations below 60 cm^-1 counted as 60): 440.6 J/(mol K)
Rotational constants (GHz): 1.458, 0.774, 0.704

## CP(C)[C@@]12CC[C@@H]1OC[C@@H]([N+](=O)[O-])[C@@H]([Si](C)(C)CB(O)O)N2, C12H26BN2O5PSi

Vibrational wavenumbers, cm⁻¹: 32, 36, 49, 56, 66, 79, 83, 97, 104, 124, 138, 150, 153, 157, 164, 174, 179, 187, 197, 219, 222, 235, 250, 259, 286, 289, 313, 331, 345, 353, 384, 392, 430, 449, 459, 498, 545, 573, 605, 638, 651, 667, 679, 688, 696, 707, 713, 724, 730, 735, 757, 770, 789, 807, 811, 821, 824, 856, 864, 869, 882, 892, 912, 924, 957, 961, 964, 1002, 1017, 1025, 1039, 1041, 1074, 1095, 1113, 1116, 1132, 1147, 1175, 1193, 1212, 1224, 1252, 1279, 1284, 1284, 1293, 1300, 1307, 1318, 1332, 1338, 1352, 1358, 1368, 1401, 1416, 1423, 1446, 1459, 1461, 1462, 1465, 1468, 1469, 1476, 1476, 1477, 1495, 1512, 1520, 1592, 3009, 3024, 3026, 3026, 3036, 3044, 3046, 3054, 3063, 3091, 3098, 3100, 3100, 3108, 3109, 3114, 3119, 3122, 3122, 3124, 3124, 3129, 3154, 3551, 3819, 3851
Zero-point energy: 247.0 kcal/mol
Entropy at 298.15 K (vibrations below 60 cm^-1 counted as 60): 718.7 J/(mol K)
Rotational constants (GHz): 0.384, 0.170, 0.159

## CP(C)[C@@]12CC[C@@H]1OC[C@@H]([N+](=O)[O-])[C@H]([Si](C)(C)CB(O)O)N2, C12H26BN2O5PSi

Vibrational wavenumbers, cm⁻¹: 27, 37, 51, 62, 72, 84, 96, 104, 120, 129, 138, 154, 162, 171, 175, 180, 208, 217, 220, 225, 236, 239, 252, 269, 275, 283, 308, 320, 351, 356, 364, 389, 403, 450, 487, 508, 538, 550, 591, 607, 645, 666, 679, 690, 698, 705, 718, 724, 725, 751, 756, 776, 790, 795, 810, 821, 826, 842, 851, 869, 890, 905, 924, 937, 963, 969, 974, 1020, 1030, 1040, 1059, 1072, 1077, 1101, 1104, 1121, 1138, 1151, 1175, 1202, 1224, 1256, 1261, 1276, 1282, 1288, 1289, 1294, 1298, 1316, 1330, 1338, 1360, 1372, 1389, 1404, 1421, 1426, 1450, 1457, 1462, 1463, 1467, 1469, 1474, 1475, 1479, 1486, 1490, 1496, 1505, 1592, 2968, 3001, 3020, 3027, 3029, 3030, 3031, 3053, 3069, 3086, 3091, 3101, 3107, 3109, 3112, 3114, 3114, 3122, 3122, 3128, 3132, 3135, 3149, 3530, 3814, 3849
Zero-point energy: 247.4 kcal/mol
Entropy at 298.15 K (vibrations below 60 cm^-1 counted as 60): 709.5 J/(mol K)
Rotational constants (GHz): 0.419, 0.162, 0.135